# Reaction enthalpies from bond strengths (calculated, isolated molecules, 298.15 K, bond dissociation enthalpies in kJ/mol, from a machine-learned potential, ±2 kJ/mol)

CC(C)(C)C(C)(C)CC(N)=O + hydrogen, [H][H] → CC(CC(N)=O)C(C)(C)C + methane, C: ΔH -59.4 kJ/mol
  broken: C-C in CC(C)(C)C(C)(C)CC(N)=O 347.6, H-H in hydrogen, [H][H] 435.4
  formed: C-H in CC(CC(N)=O)C(C)(C)C 404.4, C-H in methane, C 438.0